Conformers, computed (isolated molecules, atoms numbered as in the SMILES, hydrogens last, ±0.004 eV)

CC(=O)[C@@H]1[C@@H](OC(F)(F)F)CCC[C@@]2(C(C)C)CCCCN[C@H]12:

{"conformer": "1", "shape": "C1-C2-C4-C5 -155°; C4-C5-O6-C7 -107°; C5-O6-C7-F8 58°; C13-C14-C15-C16 43°", "energy_above_the_lowest_ev": 0.000}
{"conformer": "2", "shape": "C1-C2-C4-C5 22°; C4-C5-O6-C7 -153°; C5-O6-C7-F8 171°; C13-C14-C15-C16 48°; hydrogen bond N22-H···O3 2.03 Å", "energy_above_the_lowest_ev": 0.039}
{"conformer": "3", "shape": "C1-C2-C4-C5 -111°; C4-C5-O6-C7 -108°; C5-O6-C7-F8 178°; C13-C14-C15-C16 -176°", "energy_above_the_lowest_ev": 0.108}
{"conformer": "4", "shape": "C1-C2-C4-C5 -150°; C4-C5-O6-C7 -137°; C5-O6-C7-F8 -57°; C13-C14-C15-C16 57°", "energy_above_the_lowest_ev": 0.111}
{"conformer": "5", "shape": "C1-C2-C4-C5 -122°; C4-C5-O6-C7 -141°; C5-O6-C7-F8 -60°; C13-C14-C15-C16 -84°; hydrogen bond N22-H···O3 2.08 Å", "energy_above_the_lowest_ev": 0.156}

CC(=O)[C@@H]1[C@@H](OC(F)(F)F)CCC[C@]2(C(C)C)CCCCN[C@@H]12:

{"conformer": "1", "shape": "C1-C2-C4-C5 -121°; C4-C5-O6-C7 -156°; C5-O6-C7-F8 44°; C13-C14-C15-C16 -64°", "energy_above_the_lowest_ev": 0.000}
{"conformer": "2", "shape": "C1-C2-C4-C5 -127°; C4-C5-O6-C7 -157°; C5-O6-C7-F8 43°; C13-C14-C15-C16 76°", "energy_above_the_lowest_ev": 0.080}
{"conformer": "3", "shape": "C1-C2-C4-C5 -119°; C4-C5-O6-C7 -141°; C5-O6-C7-F8 -179°; C13-C14-C15-C16 76°", "energy_above_the_lowest_ev": 0.085}
{"conformer": "4", "shape": "C1-C2-C4-C5 -112°; C4-C5-O6-C7 -140°; C5-O6-C7-F8 -58°; C13-C14-C15-C16 -63°", "energy_above_the_lowest_ev": 0.105}
{"conformer": "5", "shape": "C1-C2-C4-C5 -128°; C4-C5-O6-C7 -97°; C5-O6-C7-F8 -65°; C13-C14-C15-C16 70°", "energy_above_the_lowest_ev": 0.145}

CC(=O)[C@@H]1[C@@H](OC(F)(F)F)CCC[C@]2(C(C)C)CCCCN[C@H]12:

{"conformer": "1", "shape": "C1-C2-C4-C5 -129°; C4-C5-O6-C7 -144°; C5-O6-C7-F8 -61°; C13-C14-C15-C16 -170°; hydrogen bond N22-H···O3 2.24 Å", "energy_above_the_lowest_ev": 0.000}
{"conformer": "2", "shape": "C1-C2-C4-C5 -171°; C4-C5-O6-C7 -96°; C5-O6-C7-F8 -62°; C13-C14-C15-C16 -175°", "energy_above_the_lowest_ev": 0.084}
{"conformer": "3", "shape": "C1-C2-C4-C5 60°; C4-C5-O6-C7 -151°; C5-O6-C7-F8 56°; C13-C14-C15-C16 -55°", "energy_above_the_lowest_ev": 0.099}
{"conformer": "4", "shape": "C1-C2-C4-C5 -111°; C4-C5-O6-C7 -134°; C5-O6-C7-F8 -59°; C13-C14-C15-C16 -56°; hydrogen bond N22-H···O3 2.05 Å", "energy_above_the_lowest_ev": 0.146}
{"conformer": "5", "shape": "C1-C2-C4-C5 48°; C4-C5-O6-C7 81°; C5-O6-C7-F8 79°; C13-C14-C15-C16 -51°", "energy_above_the_lowest_ev": 0.165}

FC(F)[C@@H]1CC[C@H](c2ccccc2)C1:

{"conformer": "1", "shape": "F1-C2-C4-C5 52°; C6-C7-C8-C9 123°", "energy_above_the_lowest_ev": 0.000}
{"conformer": "2", "shape": "F1-C2-C4-C5 54°; C6-C7-C8-C9 122°", "energy_above_the_lowest_ev": 0.002}
{"conformer": "3", "shape": "F1-C2-C4-C5 61°; C6-C7-C8-C9 -54°", "energy_above_the_lowest_ev": 0.057}